## Proton affinities, calculated (gas phase, 298.15 K, machine-learned potential, ±2 kJ/mol)

### NC(C(=O)OCC(=O)O)c1ccccc1

ion formed                      atom  proton affinity (kJ/mol)
[NH3+]C(C(=O)OCC(=O)O)c1ccccc1  N     938

### NC(C(=O)OCC(F)(F)F)C1CC1

ion formed                     atom  proton affinity (kJ/mol)
[NH3+]C(C(=O)OCC(F)(F)F)C1CC1  N     912

### NC(C(=O)OCC(F)(F)F)[N+](=O)[O-]

ion formed                            atom  proton affinity (kJ/mol)
[NH3+]C(C(=O)OCC(F)(F)F)[N+](=O)[O-]  N     820
NC(C(=[OH+])OCC(F)(F)F)[N+](=O)[O-]   O     777

### NC(C(=O)OCC(F)(F)F)c1ccccc1

ion formed                        atom  proton affinity (kJ/mol)
[NH3+]C(C(=O)OCC(F)(F)F)c1ccccc1  N     915